## Conformers (calculated, isolated molecules, atoms numbered as in the SMILES, hydrogens last, machine-learned potential, ±0.1 kcal/mol)

### C=C/C=C\[C@@H](OC=C)[N+](=O)[O-]

conformer,shape,ΔE (kcal/mol)
1,C1-C2-C3-C4 -178°; C3-C4-C5-O6 152°; C4-C5-O6-C7 -171°; C5-O6-C7-C8 -4°; C4-C5-N9-O10 -85°,0.00
2,C1-C2-C3-C4 45°; C3-C4-C5-O6 134°; C4-C5-O6-C7 -171°; C5-O6-C7-C8 -3°; C4-C5-N9-O10 -81°,1.89
3,C1-C2-C3-C4 -179°; C3-C4-C5-O6 152°; C4-C5-O6-C7 -171°; C5-O6-C7-C8 -171°; C4-C5-N9-O10 86°,1.89
4,C1-C2-C3-C4 -178°; C3-C4-C5-O6 150°; C4-C5-O6-C7 -172°; C5-O6-C7-C8 175°; C4-C5-N9-O10 -96°,1.91

### C1OO[C@@H](C2CC2)O1

conformer,shape,ΔE (kcal/mol)
1,O3-C4-C5-C6 -156°,0.00
2,O3-C4-C5-C6 79°,0.02
3,O3-C4-C5-C6 84°,0.85
4,O3-C4-C5-C6 29°,0.92
5,O3-C4-C5-C6 -31°,1.25